Reaction enthalpies from bond strengths (computed, isolated molecules, 298.15 K, bond dissociation enthalpies in kJ/mol, ±1.9 kJ/mol)

CS(=O)CCC=O + Cl → CS(=O)C(Cl)CC=O + [H][H]: ΔH 76 kJ/mol
  broken: C-H in CS(=O)CCC=O 412, Cl-H in Cl 431
  formed: C-Cl in CS(=O)C(Cl)CC=O 332, H-H in [H][H] 435